Calculated reaction energies (gas phase, 298.15 K, ±0.9 kcal/mol):

reaction: ΔH (kcal/mol); Gibbs energy of reaction (kcal/mol); log10 K
CC(C)C1CCCCC1Cc1ccccc1 + ClCl (chlorine) -> CC(CCl)C1CCCCC1Cc1ccccc1 + Cl (hydrogen chloride): -27.7; -26.8; 19.7